Bond dissociation enthalpy by substituent, calculated (gas phase, 298.15 K, machine-learned potential, ±3 kJ/mol)

substituent	molecule	product	bond dissociation enthalpy (kJ/mol)
acetamido	CC(=O)NCNS(=O)(=O)c1cccc(C=O)c1	CC(=O)NCNS(=O)(=O)c1c[c]cc(C=O)c1 + [H]	473.8
formyl	O=CCNS(=O)(=O)c1cccc(C=O)c1	O=CCNS(=O)(=O)c1c[c]cc(C=O)c1 + [H]	474.2
ethyl	CCCNS(=O)(=O)c1cccc(C=O)c1	CCCNS(=O)(=O)c1c[c]cc(C=O)c1 + [H]	474.2
methyl	CCNS(=O)(=O)c1cccc(C=O)c1	CCNS(=O)(=O)c1c[c]cc(C=O)c1 + [H]	474.2
methoxy	COCNS(=O)(=O)c1cccc(C=O)c1	COCNS(=O)(=O)c1c[c]cc(C=O)c1 + [H]	474.3
carboxy	O=Cc1cccc(S(=O)(=O)NCC(=O)O)c1	O=Cc1c[c]cc(S(=O)(=O)NCC(=O)O)c1 + [H]	474.6
methylsulfonyl	CS(=O)(=O)CNS(=O)(=O)c1cccc(C=O)c1	CS(=O)(=O)CNS(=O)(=O)c1c[c]cc(C=O)c1 + [H]	474.7
mercapto	O=Cc1cccc(S(=O)(=O)NCS)c1	O=Cc1c[c]cc(S(=O)(=O)NCS)c1 + [H]	474.7
H	CNS(=O)(=O)c1cccc(C=O)c1	CNS(=O)(=O)c1c[c]cc(C=O)c1 + [H]	475.0
hydroxy	O=Cc1cccc(S(=O)(=O)NCO)c1	O=Cc1c[c]cc(S(=O)(=O)NCO)c1 + [H]	475.1
cyano	N#CCNS(=O)(=O)c1cccc(C=O)c1	N#CCNS(=O)(=O)c1c[c]cc(C=O)c1 + [H]	475.2
acetoxy	CC(=O)OCNS(=O)(=O)c1cccc(C=O)c1	CC(=O)OCNS(=O)(=O)c1c[c]cc(C=O)c1 + [H]	475.7

substituent	molecule	product	bond dissociation enthalpy (kJ/mol)
tert-butyl	CC(C)(C)c1ccc(C(=O)OO)cc1	CC(C)(C)c1[c]cc(C(=O)OO)cc1 + [H]	468.2
phenyl	O=C(OO)c1ccc(-c2ccccc2)cc1	O=C(OO)c1c[c]c(-c2ccccc2)cc1 + [H]	473.0
benzyl	O=C(OO)c1ccc(Cc2ccccc2)cc1	O=C(OO)c1c[c]c(Cc2ccccc2)cc1 + [H]	473.2
methyl	Cc1ccc(C(=O)OO)cc1	Cc1[c]cc(C(=O)OO)cc1 + [H]	473.3
H	peroxycarboxybenzene, O=C(OO)c1ccccc1	O=C(OO)c1c[c]ccc1 + [H]	473.9
mercapto	O=C(OO)c1ccc(S)cc1	O=C(OO)c1c[c]c(S)cc1 + [H]	474.4
hydroxy	O=C(OO)c1ccc(O)cc1	O=C(OO)c1c[c]c(O)cc1 + [H]	476.6
ethynyl	C#Cc1ccc(C(=O)OO)cc1	C#Cc1[c]cc(C(=O)OO)cc1 + [H]	479.3

substituent	molecule	product	bond dissociation enthalpy (kJ/mol)
aminomethyl	CC(CCN)OC(=O)CBr	CC(CCN)OC(=O)[CH]Br + [H]	389.8
H	CC(C)OC(=O)CBr	CC(C)OC(=O)[CH]Br + [H]	390.6
phenoxy	CC(COc1ccccc1)OC(=O)CBr	CC(COc1ccccc1)OC(=O)[CH]Br + [H]	390.8
vinyl	C=CCC(C)OC(=O)CBr	C=CCC(C)OC(=O)[CH]Br + [H]	390.8
isopropenyl	C=C(C)CC(C)OC(=O)CBr	C=C(C)CC(C)OC(=O)[CH]Br + [H]	390.9
carboxy	CC(CC(=O)O)OC(=O)CBr	CC(CC(=O)O)OC(=O)[CH]Br + [H]	391.5
2-oxopropyl	CC(=O)CCC(C)OC(=O)CBr	CC(=O)CCC(C)OC(=O)[CH]Br + [H]	392.6
2-hydroxyethyl	CC(CCCO)OC(=O)CBr	CC(CCCO)OC(=O)[CH]Br + [H]	396.1
benzyl	CC(CCc1ccccc1)OC(=O)CBr	CC(CCc1ccccc1)OC(=O)[CH]Br + [H]	396.7